# Computed acidities (gas phase, 298.15 K, ±2 kJ/mol)

## C=CC(OC(=O)CC(=C)C)C(F)F

ion formed	atom	deprotonation enthalpy (kJ/mol)
C=CC(OC(=O)[CH-]C(=C)C)C(F)F	C	1458.8

## CC(=O)c1ccc2c(C(F)(F)F)c[nH]c2c1

ion formed	atom	deprotonation enthalpy (kJ/mol)
CC(=O)c1ccc2c(C(F)(F)F)c[n-]c2c1	N	1379.0
[CH2-]C(=O)c1ccc2c(C(F)(F)F)c[nH]c2c1	C	1502.1

## CCC(N)C(=O)NCC=O

ion formed	atom	deprotonation enthalpy (kJ/mol)
CCC(N)C(=O)[N-]CC=O	N	1456.0
CCC(N)C(=O)N[CH-]C=O	C	1461.9
CC[C-](N)C(=O)NCC=O	C	1543.4

## COCNS(=O)(=O)CC(=O)OC

ion formed	atom	deprotonation enthalpy (kJ/mol)
COC[N-]S(=O)(=O)CC(=O)OC	N	1417.3
COCNS(=O)(=O)[CH-]C(=O)OC	C	1426.7

## CON1CCN(N)CC1

ion formed	atom	deprotonation enthalpy (kJ/mol)
CON1CCN([NH-])CC1	N	1624.7

## CC(C)(C)c1cccc(NCC(F)(F)F)c1

ion formed	atom	deprotonation enthalpy (kJ/mol)
CC(C)(C)c1cccc([N-]CC(F)(F)F)c1	N	1474.8

## CC(=O)ONC(=O)NCc1ccccc1

ion formed	atom	deprotonation enthalpy (kJ/mol)
CC(=O)O[N-]C(=O)NCc1ccccc1	N	1427.1
CC(=O)ONC(=O)[N-]Cc1ccccc1	N	1454.0
[CH2-]C(=O)ONC(=O)NCc1ccccc1	C	1466.1